Bond dissociation enthalpy by substituent, computed (gas phase, 298.15 K, ±0.5 kcal/mol)

{"substituent": "cyano", "molecule": "C#CCNS(=O)(=O)c1cccc(C#N)c1", "product": "C#C[CH]NS(=O)(=O)c1cccc(C#N)c1 + [H]", "bond_dissociation_enthalpy_kcal_per_mol": 83.3}
{"substituent": "aminomethyl", "molecule": "C#CCNS(=O)(=O)c1cccc(CN)c1", "product": "C#C[CH]NS(=O)(=O)c1cccc(CN)c1 + [H]", "bond_dissociation_enthalpy_kcal_per_mol": 83.5}
{"substituent": "dimethylamino", "molecule": "C#CCNS(=O)(=O)c1cccc(N(C)C)c1", "product": "C#C[CH]NS(=O)(=O)c1cccc(N(C)C)c1 + [H]", "bond_dissociation_enthalpy_kcal_per_mol": 83.7}
{"substituent": "hydroxymethyl", "molecule": "C#CCNS(=O)(=O)c1cccc(CO)c1", "product": "C#C[CH]NS(=O)(=O)c1cccc(CO)c1 + [H]", "bond_dissociation_enthalpy_kcal_per_mol": 83.7}
{"substituent": "amino", "molecule": "C#CCNS(=O)(=O)c1cccc(N)c1", "product": "C#C[CH]NS(=O)(=O)c1cccc(N)c1 + [H]", "bond_dissociation_enthalpy_kcal_per_mol": 84.1}
{"substituent": "methyl", "molecule": "C#CCNS(=O)(=O)c1cccc(C)c1", "product": "C#C[CH]NS(=O)(=O)c1cccc(C)c1 + [H]", "bond_dissociation_enthalpy_kcal_per_mol": 84.1}
{"substituent": "H", "molecule": "C#CCNS(=O)(=O)c1ccccc1", "product": "C#C[CH]NS(=O)(=O)c1ccccc1 + [H]", "bond_dissociation_enthalpy_kcal_per_mol": 84.1}
{"substituent": "vinyl", "molecule": "C#CCNS(=O)(=O)c1cccc(C=C)c1", "product": "C#C[CH]NS(=O)(=O)c1cccc(C=C)c1 + [H]", "bond_dissociation_enthalpy_kcal_per_mol": 84.1}
{"substituent": "ethyl", "molecule": "C#CCNS(=O)(=O)c1cccc(CC)c1", "product": "C#C[CH]NS(=O)(=O)c1cccc(CC)c1 + [H]", "bond_dissociation_enthalpy_kcal_per_mol": 84.1}
{"substituent": "isopropyl", "molecule": "C#CCNS(=O)(=O)c1cccc(C(C)C)c1", "product": "C#C[CH]NS(=O)(=O)c1cccc(C(C)C)c1 + [H]", "bond_dissociation_enthalpy_kcal_per_mol": 84.2}
{"substituent": "fluoro", "molecule": "C#CCNS(=O)(=O)c1cccc(F)c1", "product": "C#C[CH]NS(=O)(=O)c1cccc(F)c1 + [H]", "bond_dissociation_enthalpy_kcal_per_mol": 84.4}
{"substituent": "ethynyl", "molecule": "C#CCNS(=O)(=O)c1cccc(C#C)c1", "product": "C#C[CH]NS(=O)(=O)c1cccc(C#C)c1 + [H]", "bond_dissociation_enthalpy_kcal_per_mol": 84.4}
{"substituent": "hydroxy", "molecule": "C#CCNS(=O)(=O)c1cccc(O)c1", "product": "C#C[CH]NS(=O)(=O)c1cccc(O)c1 + [H]", "bond_dissociation_enthalpy_kcal_per_mol": 84.4}
{"substituent": "cyclopropyl", "molecule": "C#CCNS(=O)(=O)c1cccc(C2CC2)c1", "product": "C#C[CH]NS(=O)(=O)c1cccc(C2CC2)c1 + [H]", "bond_dissociation_enthalpy_kcal_per_mol": 84.4}
{"substituent": "methoxycarbonyl", "molecule": "C#CCNS(=O)(=O)c1cccc(C(=O)OC)c1", "product": "C#C[CH]NS(=O)(=O)c1cccc(C(=O)OC)c1 + [H]", "bond_dissociation_enthalpy_kcal_per_mol": 84.4}
{"substituent": "tert-butyl", "molecule": "C#CCNS(=O)(=O)c1cccc(C(C)(C)C)c1", "product": "C#C[CH]NS(=O)(=O)c1cccc(C(C)(C)C)c1 + [H]", "bond_dissociation_enthalpy_kcal_per_mol": 84.4}
{"substituent": "bromo", "molecule": "C#CCNS(=O)(=O)c1cccc(Br)c1", "product": "C#C[CH]NS(=O)(=O)c1cccc(Br)c1 + [H]", "bond_dissociation_enthalpy_kcal_per_mol": 84.4}
{"substituent": "mercapto", "molecule": "C#CCNS(=O)(=O)c1cccc(S)c1", "product": "C#C[CH]NS(=O)(=O)c1cccc(S)c1 + [H]", "bond_dissociation_enthalpy_kcal_per_mol": 84.5}
{"substituent": "chloro", "molecule": "C#CCNS(=O)(=O)c1cccc(Cl)c1", "product": "C#C[CH]NS(=O)(=O)c1cccc(Cl)c1 + [H]", "bond_dissociation_enthalpy_kcal_per_mol": 84.5}
{"substituent": "carboxy", "molecule": "C#CCNS(=O)(=O)c1cccc(C(=O)O)c1", "product": "C#C[CH]NS(=O)(=O)c1cccc(C(=O)O)c1 + [H]", "bond_dissociation_enthalpy_kcal_per_mol": 84.5}
{"substituent": "methylthio", "molecule": "C#CCNS(=O)(=O)c1cccc(SC)c1", "product": "C#C[CH]NS(=O)(=O)c1cccc(SC)c1 + [H]", "bond_dissociation_enthalpy_kcal_per_mol": 84.5}
{"substituent": "acetamido", "molecule": "C#CCNS(=O)(=O)c1cccc(NC(C)=O)c1", "product": "C#C[CH]NS(=O)(=O)c1cccc(NC(C)=O)c1 + [H]", "bond_dissociation_enthalpy_kcal_per_mol": 84.5}
{"substituent": "acetyl", "molecule": "C#CCNS(=O)(=O)c1cccc(C(C)=O)c1", "product": "C#C[CH]NS(=O)(=O)c1cccc(C(C)=O)c1 + [H]", "bond_dissociation_enthalpy_kcal_per_mol": 84.6}
{"substituent": "formyl", "molecule": "C#CCNS(=O)(=O)c1cccc(C=O)c1", "product": "C#C[CH]NS(=O)(=O)c1cccc(C=O)c1 + [H]", "bond_dissociation_enthalpy_kcal_per_mol": 84.6}
{"substituent": "methoxy", "molecule": "C#CCNS(=O)(=O)c1cccc(OC)c1", "product": "C#C[CH]NS(=O)(=O)c1cccc(OC)c1 + [H]", "bond_dissociation_enthalpy_kcal_per_mol": 84.7}
{"substituent": "carbamoyl", "molecule": "C#CCNS(=O)(=O)c1cccc(C(N)=O)c1", "product": "C#C[CH]NS(=O)(=O)c1cccc(C(N)=O)c1 + [H]", "bond_dissociation_enthalpy_kcal_per_mol": 84.7}
{"substituent": "trifluoromethyl", "molecule": "C#CCNS(=O)(=O)c1cccc(C(F)(F)F)c1", "product": "C#C[CH]NS(=O)(=O)c1cccc(C(F)(F)F)c1 + [H]", "bond_dissociation_enthalpy_kcal_per_mol": 84.7}
{"substituent": "nitro", "molecule": "C#CCNS(=O)(=O)c1cccc([N+](=O)[O-])c1", "product": "C#C[CH]NS(=O)(=O)c1cccc([N+](=O)[O-])c1 + [H]", "bond_dissociation_enthalpy_kcal_per_mol": 84.8}
{"substituent": "methylsulfonyl", "molecule": "C#CCNS(=O)(=O)c1cccc(S(C)(=O)=O)c1", "product": "C#C[CH]NS(=O)(=O)c1cccc(S(C)(=O)=O)c1 + [H]", "bond_dissociation_enthalpy_kcal_per_mol": 85.0}
{"substituent": "acetoxy", "molecule": "C#CCNS(=O)(=O)c1cccc(OC(C)=O)c1", "product": "C#C[CH]NS(=O)(=O)c1cccc(OC(C)=O)c1 + [H]", "bond_dissociation_enthalpy_kcal_per_mol": 85.4}

{"substituent": "bromo", "molecule": "CCCC(C)CBr", "product": "[CH2]CC + C[CH]CBr", "bond_dissociation_enthalpy_kcal_per_mol": 84.7}
{"substituent": "tert-butyl", "molecule": "CCCC(C)CC(C)(C)C", "product": "[CH2]CC + C[CH]CC(C)(C)C", "bond_dissociation_enthalpy_kcal_per_mol": 84.9}
{"substituent": "methylsulfonyl", "molecule": "CCCC(C)CS(C)(=O)=O", "product": "[CH2]CC + C[CH]CS(C)(=O)=O", "bond_dissociation_enthalpy_kcal_per_mol": 85.0}
{"substituent": "methylthio", "molecule": "CCCC(C)CSC", "product": "[CH2]CC + C[CH]CSC", "bond_dissociation_enthalpy_kcal_per_mol": 85.9}
{"substituent": "mercapto", "molecule": "CCCC(C)CS", "product": "[CH2]CC + C[CH]CS", "bond_dissociation_enthalpy_kcal_per_mol": 86.2}
{"substituent": "aminomethyl", "molecule": "CCCC(C)CCN", "product": "[CH2]CC + C[CH]CCN", "bond_dissociation_enthalpy_kcal_per_mol": 86.3}
{"substituent": "isopropyl", "molecule": "CCCC(C)CC(C)C", "product": "[CH2]CC + C[CH]CC(C)C", "bond_dissociation_enthalpy_kcal_per_mol": 86.3}
{"substituent": "hydroxymethyl", "molecule": "CCCC(C)CCO", "product": "[CH2]CC + C[CH]CCO", "bond_dissociation_enthalpy_kcal_per_mol": 86.4}
{"substituent": "ethyl", "molecule": "CCCC(C)CCC", "product": "[CH2]CC + C[CH]CCC", "bond_dissociation_enthalpy_kcal_per_mol": 86.5}
{"substituent": "methyl", "molecule": "CCCC(C)CC", "product": "[CH2]CC + C[CH]CC", "bond_dissociation_enthalpy_kcal_per_mol": 86.5}
{"substituent": "chloro", "molecule": "CCCC(C)CCl", "product": "[CH2]CC + C[CH]CCl", "bond_dissociation_enthalpy_kcal_per_mol": 86.6}
{"substituent": "trifluoromethyl", "molecule": "CCCC(C)CC(F)(F)F", "product": "[CH2]CC + C[CH]CC(F)(F)F", "bond_dissociation_enthalpy_kcal_per_mol": 86.6}
{"substituent": "dimethylamino", "molecule": "CCCC(C)CN(C)C", "product": "[CH2]CC + C[CH]CN(C)C", "bond_dissociation_enthalpy_kcal_per_mol": 86.9}
{"substituent": "cyclopropyl", "molecule": "CCCC(C)CC1CC1", "product": "[CH2]CC + C[CH]CC1CC1", "bond_dissociation_enthalpy_kcal_per_mol": 86.9}
{"substituent": "benzyl", "molecule": "CCCC(C)CCc1ccccc1", "product": "[CH2]CC + C[CH]CCc1ccccc1", "bond_dissociation_enthalpy_kcal_per_mol": 87.1}
{"substituent": "formyl", "molecule": "CCCC(C)CC=O", "product": "[CH2]CC + C[CH]CC=O", "bond_dissociation_enthalpy_kcal_per_mol": 87.2}
{"substituent": "acetyl", "molecule": "CCCC(C)CC(C)=O", "product": "[CH2]CC + C[CH]CC(C)=O", "bond_dissociation_enthalpy_kcal_per_mol": 87.3}
{"substituent": "amino", "molecule": "CCCC(C)CN", "product": "[CH2]CC + C[CH]CN", "bond_dissociation_enthalpy_kcal_per_mol": 87.4}
{"substituent": "hydroxy", "molecule": "CCCC(C)CO", "product": "[CH2]CC + C[CH]CO", "bond_dissociation_enthalpy_kcal_per_mol": 87.4}
{"substituent": "carbamoyl", "molecule": "CCCC(C)CC(N)=O", "product": "[CH2]CC + C[CH]CC(N)=O", "bond_dissociation_enthalpy_kcal_per_mol": 87.4}
{"substituent": "carboxy", "molecule": "CCCC(C)CC(=O)O", "product": "[CH2]CC + C[CH]CC(=O)O", "bond_dissociation_enthalpy_kcal_per_mol": 87.6}
{"substituent": "vinyl", "molecule": "C=CCC(C)CCC", "product": "C=CC[CH]C + [CH2]CC", "bond_dissociation_enthalpy_kcal_per_mol": 87.6}
{"substituent": "methoxycarbonyl", "molecule": "CCCC(C)CC(=O)OC", "product": "[CH2]CC + C[CH]CC(=O)OC", "bond_dissociation_enthalpy_kcal_per_mol": 87.7}
{"substituent": "nitro", "molecule": "CCCC(C)C[N+](=O)[O-]", "product": "[CH2]CC + C[CH]C[N+](=O)[O-]", "bond_dissociation_enthalpy_kcal_per_mol": 87.8}
{"substituent": "acetoxy", "molecule": "CCCC(C)COC(C)=O", "product": "[CH2]CC + C[CH]COC(C)=O", "bond_dissociation_enthalpy_kcal_per_mol": 87.8}
{"substituent": "phenyl", "molecule": "CCCC(C)Cc1ccccc1", "product": "[CH2]CC + C[CH]Cc1ccccc1", "bond_dissociation_enthalpy_kcal_per_mol": 87.9}
{"substituent": "acetamido", "molecule": "CCCC(C)CNC(C)=O", "product": "[CH2]CC + C[CH]CNC(C)=O", "bond_dissociation_enthalpy_kcal_per_mol": 88.0}
{"substituent": "fluoro", "molecule": "CCCC(C)CF", "product": "[CH2]CC + C[CH]CF", "bond_dissociation_enthalpy_kcal_per_mol": 88.0}
{"substituent": "methoxy", "molecule": "CCCC(C)COC", "product": "[CH2]CC + C[CH]COC", "bond_dissociation_enthalpy_kcal_per_mol": 88.2}
{"substituent": "ethynyl", "molecule": "C#CCC(C)CCC", "product": "C#CC[CH]C + [CH2]CC", "bond_dissociation_enthalpy_kcal_per_mol": 88.7}
{"substituent": "cyano", "molecule": "CCCC(C)CC#N", "product": "[CH2]CC + C[CH]CC#N", "bond_dissociation_enthalpy_kcal_per_mol": 89.4}

{"substituent": "dimethylamino", "molecule": "CN(C)c1ccc(C(F)(F)F)o1", "product": "CN(C)c1c[c]c(C(F)(F)F)o1 + [H]", "bond_dissociation_enthalpy_kcal_per_mol": 120.5}
{"substituent": "amino", "molecule": "Nc1ccc(C(F)(F)F)o1", "product": "Nc1c[c]c(C(F)(F)F)o1 + [H]", "bond_dissociation_enthalpy_kcal_per_mol": 120.7}
{"substituent": "methoxy", "molecule": "COc1ccc(C(F)(F)F)o1", "product": "COc1c[c]c(C(F)(F)F)o1 + [H]", "bond_dissociation_enthalpy_kcal_per_mol": 120.8}
{"substituent": "benzyl", "molecule": "FC(F)(F)c1ccc(Cc2ccccc2)o1", "product": "FC(F)(F)c1[c]cc(Cc2ccccc2)o1 + [H]", "bond_dissociation_enthalpy_kcal_per_mol": 120.9}
{"substituent": "methyl", "molecule": "Cc1ccc(C(F)(F)F)o1", "product": "Cc1c[c]c(C(F)(F)F)o1 + [H]", "bond_dissociation_enthalpy_kcal_per_mol": 121.0}
{"substituent": "acetamido", "molecule": "CC(=O)Nc1ccc(C(F)(F)F)o1", "product": "CC(=O)Nc1c[c]c(C(F)(F)F)o1 + [H]", "bond_dissociation_enthalpy_kcal_per_mol": 121.0}
{"substituent": "mercapto", "molecule": "FC(F)(F)c1ccc(S)o1", "product": "FC(F)(F)c1[c]cc(S)o1 + [H]", "bond_dissociation_enthalpy_kcal_per_mol": 121.0}
{"substituent": "phenoxy", "molecule": "FC(F)(F)c1ccc(Oc2ccccc2)o1", "product": "FC(F)(F)c1[c]cc(Oc2ccccc2)o1 + [H]", "bond_dissociation_enthalpy_kcal_per_mol": 121.1}
{"substituent": "phosphonooxy", "molecule": "O=P(O)(O)Oc1ccc(C(F)(F)F)o1", "product": "O=P(O)(O)Oc1c[c]c(C(F)(F)F)o1 + [H]", "bond_dissociation_enthalpy_kcal_per_mol": 121.1}
{"substituent": "vinyl", "molecule": "C=Cc1ccc(C(F)(F)F)o1", "product": "C=Cc1c[c]c(C(F)(F)F)o1 + [H]", "bond_dissociation_enthalpy_kcal_per_mol": 121.1}
{"substituent": "bromo", "molecule": "FC(F)(F)c1ccc(Br)o1", "product": "FC(F)(F)c1[c]cc(Br)o1 + [H]", "bond_dissociation_enthalpy_kcal_per_mol": 121.1}
{"substituent": "H", "molecule": "FC(F)(F)c1ccco1", "product": "FC(F)(F)c1[c]cco1 + [H]", "bond_dissociation_enthalpy_kcal_per_mol": 121.2}
{"substituent": "azido", "molecule": "[N-]=[N+]=Nc1ccc(C(F)(F)F)o1", "product": "[N-]=[N+]=Nc1c[c]c(C(F)(F)F)o1 + [H]", "bond_dissociation_enthalpy_kcal_per_mol": 121.3}
{"substituent": "ethynyl", "molecule": "C#Cc1ccc(C(F)(F)F)o1", "product": "C#Cc1c[c]c(C(F)(F)F)o1 + [H]", "bond_dissociation_enthalpy_kcal_per_mol": 121.3}
{"substituent": "carbamoyl", "molecule": "NC(=O)c1ccc(C(F)(F)F)o1", "product": "NC(=O)c1c[c]c(C(F)(F)F)o1 + [H]", "bond_dissociation_enthalpy_kcal_per_mol": 121.4}
{"substituent": "4-nitrophenyl", "molecule": "O=[N+]([O-])c1ccc(-c2ccc(C(F)(F)F)o2)cc1", "product": "O=[N+]([O-])c1ccc(-c2c[c]c(C(F)(F)F)o2)cc1 + [H]", "bond_dissociation_enthalpy_kcal_per_mol": 121.5}
{"substituent": "methoxycarbonyl", "molecule": "COC(=O)c1ccc(C(F)(F)F)o1", "product": "COC(=O)c1c[c]c(C(F)(F)F)o1 + [H]", "bond_dissociation_enthalpy_kcal_per_mol": 121.5}
{"substituent": "phosphono", "molecule": "O=P(O)(O)c1ccc(C(F)(F)F)o1", "product": "O=P(O)(O)c1c[c]c(C(F)(F)F)o1 + [H]", "bond_dissociation_enthalpy_kcal_per_mol": 121.5}
{"substituent": "methylsulfonyl", "molecule": "CS(=O)(=O)c1ccc(C(F)(F)F)o1", "product": "CS(=O)(=O)c1c[c]c(C(F)(F)F)o1 + [H]", "bond_dissociation_enthalpy_kcal_per_mol": 121.5}